Enthalpies of isomers of C9H18BNO4S, computed (gas phase, 298.15 K, ±1.1 kJ/mol)

| isomer | relative enthalpy (kJ/mol) |
| --- | --- |
| NC(=O)[C@H]1CCSC[C@H](B(O)O)[C@@H]1CCO | 19.1 |
| NC(=O)[C@H]1CCSC[C@@H](B(O)O)[C@@H]1CCO | 15.5 |
| NC(=O)[C@H]1CCSC[C@H](B(O)O)[C@H]1CCO | 6.1 |
| NC(=O)[C@H]1CCSC[C@@H](B(O)O)[C@H]1CCO | 0.0 |